**Computed conformers (isolated molecules, atoms numbered as in the SMILES, hydrogens last, ±0.4 kJ/mol)**

CC[C@@H]1NCCC[C@@H]2CCCS[C@H]21:

conformer: shape | energy above the lowest (kJ/mol)
- 1: C1-C2-C3-N4 -67°; C7 on C8 equatorial; C3 on C13 equatorial | 0.0
- 2: C1-C2-C3-N4 68°; C7 on C8 equatorial; C3 on C13 equatorial | 1.0
- 3: C1-C2-C3-N4 -67°; C7 on C8 equatorial; C3 on C13 equatorial | 3.3
- 4: C1-C2-C3-N4 69°; C7 on C8 equatorial; C3 on C13 equatorial | 6.8
- 5: C1-C2-C3-N4 -175°; C7 on C8 equatorial; C3 on C13 equatorial | 13.2

CC[C@@H]1NCCC[C@H]2CCCS[C@@H]21:

- 1: C1-C2-C3-N4 -66°; C7 on C8 equatorial; C3 on C13 equatorial | 0.0
- 2: C1-C2-C3-N4 -173°; C7 on C8 equatorial; C3 on C13 equatorial | 0.7
- 3: C1-C2-C3-N4 -65°; C7 on C8 equatorial; C3 on C13 equatorial | 2.5
- 4: C1-C2-C3-N4 -177° | 10.5
- 5: C1-C2-C3-N4 -165°; C7 on C8 equatorial; C3 on C13 equatorial | 11.6

CC[C@@H]1NCCC[C@H]2CCCS[C@H]21:

- 1: C1-C2-C3-N4 -61°; C7 on C8 equatorial; C3 on C13 axial | 0.0
- 2: C1-C2-C3-N4 -73° | 2.3
- 3: C1-C2-C3-N4 -65°; C7 on C8 equatorial; C3 on C13 axial | 5.1
- 4: C1-C2-C3-N4 53°; C7 on C8 equatorial; C3 on C13 axial | 7.6
- 5: C1-C2-C3-N4 -61°; C7 on C8 axial; C3 on C13 equatorial | 7.9

CC(C)(C)c1ccc(Cl)c(/C=N/O)c1:

- 1: C1-C2-C5-C6 -180°; C8-C10-C11-N12 180°; C11-N12-O13-H27 -180° | 0.0
- 2: C1-C2-C5-C6 1°; C8-C10-C11-N12 -175°; C11-N12-O13-H27 -179° | 0.5
- 3: C1-C2-C5-C6 180°; C8-C10-C11-N12 0°; C11-N12-O13-H27 180° | 14.2
- 4: C1-C2-C5-C6 0°; C8-C10-C11-N12 -1°; C11-N12-O13-H27 180° | 14.5

C[Si](C)(C)[C@@]1(S(C)(=O)=O)CCCCCO1:

- 1: C1-Si2-C5-S6 47°; Si2-C5-S6-C7 -82° | 0.0
- 2: C1-Si2-C5-S6 -79°; Si2-C5-S6-C7 -82° | 9.9
- 3: C1-Si2-C5-S6 50°; Si2-C5-S6-C7 -82° | 10.2
- 4: C1-Si2-C5-S6 72°; Si2-C5-S6-C7 85° | 13.3
- 5: C1-Si2-C5-S6 74°; Si2-C5-S6-C7 -144° | 15.1

C=CC[C@@H]1NC(=O)[C@@H]1c1cccs1:

- 1: C1-C2-C3-C4 110°; C2-C3-C4-N5 -67°; C6-C8-C9-C10 1° | 0.0
- 2: C1-C2-C3-C4 -6°; C2-C3-C4-N5 -69°; C6-C8-C9-C10 -2° | 2.7
- 3: C1-C2-C3-C4 -112°; C2-C3-C4-N5 -64°; C6-C8-C9-C10 -3° | 3.2
- 4: C1-C2-C3-C4 -115°; C2-C3-C4-N5 -178°; C6-C8-C9-C10 -26° | 4.6
- 5: C1-C2-C3-C4 112°; C2-C3-C4-N5 178°; C6-C8-C9-C10 -24° | 4.9